**Proton affinities, calculated (isolated molecules, 298.15 K, machine-learned potential, ±0.6 kcal/mol)**

**N#Cc1ccc(C2C=C(CC(=O)O)C2)cc1**

{"ion_formed": "[NH+]#Cc1ccc(C2C=C(CC(=O)O)C2)cc1", "atom": "N", "proton_affinity_kcal_per_mol": 201.2}
{"ion_formed": "N#Cc1ccc(C2C=C(CC(O)=[OH+])C2)cc1", "atom": "O", "proton_affinity_kcal_per_mol": 191.8}

**NC(NO)c1nn[nH]n1**

{"ion_formed": "[NH3+]C(NO)c1nn[nH]n1", "atom": "N", "proton_affinity_kcal_per_mol": 216.8}
{"ion_formed": "NC([NH2+]O)c1nn[nH]n1", "atom": "N", "proton_affinity_kcal_per_mol": 214.9}
{"ion_formed": "NC(NO)c1n[nH]n[nH+]1", "atom": "N", "proton_affinity_kcal_per_mol": 211.3}
{"ion_formed": "NC(NO)c1nn[nH][nH+]1", "atom": "N", "proton_affinity_kcal_per_mol": 196.9}
{"ion_formed": "NC(NO)c1n[nH][nH+]n1", "atom": "N", "proton_affinity_kcal_per_mol": 189.9}

**Cc1ccc2ccc(C(N)=O)cc2n1**

{"ion_formed": "Cc1ccc2ccc(C(N)=O)cc2[nH+]1", "atom": "N", "proton_affinity_kcal_per_mol": 228.9}
{"ion_formed": "Cc1ccc2ccc(C(N)=[OH+])cc2n1", "atom": "O", "proton_affinity_kcal_per_mol": 215.7}

**CC(=O)OC1CC(C2CC2)CCC1=O**

{"ion_formed": "CC(=[OH+])OC1CC(C2CC2)CCC1=O", "atom": "O", "proton_affinity_kcal_per_mol": 207.7}

**COc1cccc(S(C)(=O)=O)c1Br**

{"ion_formed": "COc1cccc(S(C)(=O)=[OH+])c1Br", "atom": "O", "proton_affinity_kcal_per_mol": 200.6}
{"ion_formed": "C[OH+]c1cccc(S(C)(=O)=O)c1Br", "atom": "O", "proton_affinity_kcal_per_mol": 184.6}

**CC=Cc1cccc(C(N)=O)c1**

{"ion_formed": "CC=Cc1cccc(C(N)=[OH+])c1", "atom": "O", "proton_affinity_kcal_per_mol": 215.3}

**CC(=O)OOCOc1ccccc1**

{"ion_formed": "CC(=[OH+])OOCOc1ccccc1", "atom": "O", "proton_affinity_kcal_per_mol": 202.0}
{"ion_formed": "CC(=O)OOC[OH+]c1ccccc1", "atom": "O", "proton_affinity_kcal_per_mol": 200.5}
{"ion_formed": "CC(=O)O[OH+]COc1ccccc1", "atom": "O", "proton_affinity_kcal_per_mol": 188.1}

**FC(F)(F)C1CCC(c2ccncc2)C1**

{"ion_formed": "FC(F)(F)C1CCC(c2cc[nH+]cc2)C1", "atom": "N", "proton_affinity_kcal_per_mol": 226.9}

**Nc1ccc(-c2ccccn2)cc1**

{"ion_formed": "Nc1ccc(-c2cccc[nH+]2)cc1", "atom": "N", "proton_affinity_kcal_per_mol": 234.4}
{"ion_formed": "[NH3+]c1ccc(-c2ccccn2)cc1", "atom": "N", "proton_affinity_kcal_per_mol": 212.4}

**NC(=O)c1cc([N+](=O)[O-])no1**

{"ion_formed": "NC(=[OH+])c1cc([N+](=O)[O-])no1", "atom": "O", "proton_affinity_kcal_per_mol": 190.3}
{"ion_formed": "NC(=O)c1cc([N+](=O)[O-])[nH+]o1", "atom": "N", "proton_affinity_kcal_per_mol": 184.6}

**O=S(=O)(NCS)c1cccc(-c2ccccc2)c1**

{"ion_formed": "O=S(=[OH+])(NCS)c1cccc(-c2ccccc2)c1", "atom": "O", "proton_affinity_kcal_per_mol": 196.4}

**O=C1CCC(Cl)CC1c1ccccc1**

{"ion_formed": "[OH+]=C1CCC(Cl)CC1c1ccccc1", "atom": "O", "proton_affinity_kcal_per_mol": 206.9}